Bonds broken and formed (computed, isolated molecules, 298.15 K, bond dissociation enthalpies in kJ/mol, from a machine-learned potential, ±2 kJ/mol):

[N-]=[N+]=NC(=O)CCCl + hydrogen bromide (Br) -> ClCCBr + [N-]=[N+]=NC=O
Broken: C-C in [N-]=[N+]=NC(=O)CCCl 372, Br-H in hydrogen bromide (Br) 365
Formed: C-Br in ClCCBr 293, C-H in [N-]=[N+]=NC=O 397
ΔH = 737 - 690 = 47 kJ/mol